Calculated geometry and vibrations (isolated molecules, Å, at the energy minimum)

CC(=O)C/C=C/CS(C)(=O)=O, C7H12O3S

Harmonic vibrations (cm^-1): 23, 36, 60, 87, 100, 107, 201, 212, 251, 266, 312, 326, 340, 405, 465, 466, 514, 536, 610, 693, 758, 812, 836, 870, 906, 965, 972, 984, 996, 1026, 1092, 1111, 1167, 1179, 1194, 1236, 1266, 1331, 1336, 1357, 1369, 1378, 1401, 1451, 1457, 1463, 1469, 1474, 1486, 1729, 1772, 3032, 3046, 3059, 3063, 3076, 3116, 3128, 3155, 3166, 3166, 3173, 3173
Zero-point energy: 486 kJ/mol
Entropy at 298.15 K (vibrations below 60 cm^-1 counted as 60): 477.4 J/(mol K)
Rotational constants (GHz): 2.180, 0.435, 0.405

23
CC(=O)C/C=C/CS(C)(=O)=O C7H12O3S
H -1.8869 1.6542 -1.5467
C -1.0491 0.5704 0.1127
H -1.5528 -0.0304 -1.8809
C 0.1564 1.2359 -1.9656
H -0.8056 -0.0138 2.6855
H -0.2012 0.7062 -4.0020
H -1.6085 -1.5905 2.5431
H -1.3800 -1.5013 0.0267
S 0.6609 -1.8084 2.2862
C 0.1392 1.5713 -3.4322
O 1.1742 1.2611 -1.3096
H 1.9163 0.1770 2.4285
O 0.8494 -2.0382 3.6890
H -0.5652 2.3804 -3.6250
O 0.6404 -2.9161 1.3739
H 2.8245 -1.2117 1.7747
C -0.8783 -0.9207 2.0869
H -0.7887 1.4115 0.7459
C -1.1779 0.8461 -1.3469
H 1.1336 1.8581 -3.7584
C 1.8865 -0.6623 1.7393
H 1.6693 -0.3355 0.7255
C -1.1566 -0.6435 0.6496

CC(=O)C/C=C\CS(C)(=O)=O, C7H12O3S

Harmonic vibrations (cm^-1): 55, 82, 91, 108, 123, 138, 208, 224, 234, 279, 321, 358, 385, 429, 463, 468, 518, 574, 615, 673, 739, 814, 847, 863, 920, 942, 976, 986, 996, 1008, 1045, 1102, 1153, 1189, 1197, 1236, 1280, 1297, 1337, 1356, 1367, 1395, 1428, 1457, 1464, 1467, 1470, 1478, 1488, 1710, 1771, 3037, 3048, 3056, 3066, 3102, 3123, 3137, 3164, 3164, 3167, 3173, 3187
Zero-point energy: 488 kJ/mol
Entropy at 298.15 K (vibrations below 60 cm^-1 counted as 60): 460.8 J/(mol K)
Rotational constants (GHz): 1.512, 0.732, 0.628

23
CC(=O)C/C=C\CS(C)(=O)=O C7H12O3S
H 1.6885 0.8854 2.5956
H 0.6793 -1.1565 -2.6288
H -0.7735 -2.1008 -2.9574
C 1.8001 0.3490 1.6567
O 2.1946 2.5894 0.3801
C -1.1964 0.8819 1.2708
H -0.6630 2.2808 -0.3052
O 1.3449 0.6303 -0.8777
C -0.3176 1.9374 0.6710
S 1.3677 1.4193 0.3249
C -1.6950 -0.1843 0.6408
O 0.0309 -2.2324 0.0925
H 1.1782 -0.5414 1.6150
H -1.4166 1.0003 2.3237
H 2.8450 0.0976 1.4889
H -1.0975 0.2775 -1.3819
H -0.2270 2.8001 1.3264
C -1.4425 -0.5630 -0.7798
H 0.6682 -2.8974 -2.2656
H -2.3569 -0.9398 -1.2465
C -0.3956 -1.6652 -0.8892
H -2.2872 -0.8774 1.2241
C 0.0715 -1.9909 -2.2783

CC(=O)C/C=C\Cc1ccc(C#N)cc1, C13H13NO

Harmonic vibrations (cm^-1): 20, 33, 43, 61, 75, 118, 132, 146, 187, 213, 288, 338, 366, 408, 412, 437, 504, 516, 548, 557, 569, 609, 656, 692, 731, 764, 823, 836, 855, 866, 891, 935, 962, 977, 998, 1003, 1020, 1042, 1052, 1089, 1131, 1172, 1200, 1215, 1219, 1234, 1260, 1278, 1305, 1319, 1329, 1352, 1396, 1427, 1447, 1470, 1485, 1488, 1494, 1548, 1612, 1659, 1700, 1768, 2279, 3037, 3044, 3064, 3115, 3116, 3131, 3147, 3166, 3172, 3176, 3191, 3207, 3208
Zero-point energy: 594 kJ/mol
Entropy at 298.15 K (vibrations below 60 cm^-1 counted as 60): 512.1 J/(mol K)
Rotational constants (GHz): 1.226, 0.286, 0.251

28
CC(=O)C/C=C\Cc1ccc(C#N)cc1 C13H13NO
H -0.7623 1.7200 0.3841
C -1.8882 0.0138 -0.2697
C -0.1403 0.0047 1.4876
C 0.0495 1.3666 -2.5160
C -1.9855 0.3365 -1.5620
O 0.9231 1.8352 -1.8183
H 3.1851 -0.6711 1.3094
C -1.4168 1.5868 -2.1869
C -1.2091 0.8201 0.8018
H -1.4829 2.4368 -1.5125
H -1.9522 1.1249 1.5430
H -1.9660 1.8205 -3.0992
C -0.4667 -0.8425 2.5467
H -2.4861 -0.3577 -2.2255
H -2.3257 -0.9234 0.0566
C 2.1605 -0.7177 1.6489
H 0.0429 1.0383 -4.6195
H 0.2471 -2.2787 3.9789
H -0.2166 -0.4158 -3.6681
C 1.1821 0.0594 1.0456
C 0.3532 0.5119 -3.7160
C 2.8270 -2.3738 3.3298
C 1.8209 -1.5651 2.7050
H 1.4427 0.7165 0.2265
H 1.4157 0.2973 -3.7646
H -1.4881 -0.8851 2.9024
C 0.5017 -1.6261 3.1566
N 3.6351 -3.0323 3.8353

CC(=O)C/C=C/Cc1cccs1, C10H12OS

Harmonic vibrations (cm^-1): 22, 25, 46, 68, 94, 139, 183, 226, 275, 305, 332, 379, 454, 509, 544, 572, 601, 620, 675, 708, 758, 793, 836, 852, 868, 896, 913, 916, 984, 1001, 1044, 1059, 1082, 1098, 1107, 1156, 1186, 1220, 1259, 1270, 1294, 1316, 1330, 1366, 1395, 1397, 1471, 1478, 1480, 1486, 1486, 1581, 1716, 1776, 3035, 3038, 3052, 3081, 3108, 3116, 3138, 3148, 3163, 3206, 3224, 3256
Zero-point energy: 510 kJ/mol
Entropy at 298.15 K (vibrations below 60 cm^-1 counted as 60): 472.1 J/(mol K)
Rotational constants (GHz): 1.727, 0.394, 0.341

24
CC(=O)C/C=C/Cc1cccs1 C10H12OS
H -0.8743 -0.8779 -2.7830
H -2.1318 0.3819 3.4228
H 1.4381 -1.2095 -1.1954
C 1.0821 -0.5165 3.3823
O 1.8038 0.5505 -3.7600
H 1.9900 -0.9318 3.7847
C -1.1063 0.1987 3.1377
C -0.6139 0.5263 1.9060
H 1.3539 -2.2360 -2.6193
H 2.8204 -1.2723 -2.3261
C -1.1745 0.4019 -0.5156
C -0.5770 0.8756 -1.6088
C -0.1338 -0.3986 3.9885
C -0.3520 0.0767 -2.8589
H -0.9629 2.1935 0.6094
H -0.7061 0.6187 -3.7345
H -0.1858 1.8882 -1.6092
C 1.1406 -0.1591 -3.0376
H -0.3304 -0.7257 4.9976
C 1.7386 -1.2876 -2.2409
C -1.3304 1.1765 0.7587
H -1.5526 -0.6161 -0.5107
S 1.0494 0.0926 1.7806
H -2.3850 1.2501 1.0317